Calculated positions (Å), a relaxed molecule. Atoms in the order of the SMILES, hydrogens last

# C(=C/c1cccs1)/C=N/c1ccccc1

atom x y z
C1 -1.022 1.162 -1.612
C2 -0.021 1.644 -2.378
C3 1.419 1.511 -2.277
C4 2.295 2.005 -3.218
C5 3.655 1.759 -2.913
C6 3.805 1.083 -1.736
S7 2.298 0.745 -1.001
C8 -0.902 0.322 -0.439
N9 -1.956 -0.025 0.205
C10 -1.791 -0.817 1.358
C11 -2.727 -1.825 1.593
C12 -2.610 -2.640 2.711
C13 -1.579 -2.435 3.624
C14 -0.666 -1.408 3.411
C15 -0.767 -0.601 2.284
H16 -2.039 1.408 -1.884
H17 -0.317 2.244 -3.232
H18 1.954 2.525 -4.100
H19 4.483 2.068 -3.533
H20 4.718 0.768 -1.259
H21 0.083 -0.032 -0.130
H22 -3.530 -1.960 0.883
H23 -3.330 -3.428 2.876
H24 -1.498 -3.061 4.501
H25 0.121 -1.226 4.129
H26 -0.074 0.217 2.136